# Conformers, computed (isolated molecules, atoms numbered as in the SMILES, hydrogens last, ±0.4 kJ/mol)

## C=CCN(C)[C@]1(CCO)CNC[C@H]1C(=O)O

conformer: shape, energy above the lowest (kJ/mol)
1: C1-C2-C3-N4 -7°; C2-C3-N4-C5 -77°; C3-N4-C6-C7 -68°; N4-C6-C7-C8 -62°; C6-C7-C8-O9 68°; hydrogen bond O9-H···N4 2.00 Å, 0.00
2: C1-C2-C3-N4 8°; C2-C3-N4-C5 79°; C3-N4-C6-C7 168°; N4-C6-C7-C8 -61°; C6-C7-C8-O9 65°; hydrogen bond O9-H···N4 1.95 Å, 4.49
3: C1-C2-C3-N4 -129°; C2-C3-N4-C5 71°; C3-N4-C6-C7 -180°; N4-C6-C7-C8 -51°; C6-C7-C8-O9 -168°; hydrogen bond O16-H···N11 1.86 Å, 9.97
4: C1-C2-C3-N4 -7°; C2-C3-N4-C5 -90°; C3-N4-C6-C7 61°; N4-C6-C7-C8 -147°; C6-C7-C8-O9 74°; hydrogen bond O16-H···N11 1.76 Å, 14.81
5: C1-C2-C3-N4 128°; C2-C3-N4-C5 -71°; C3-N4-C6-C7 -170°; N4-C6-C7-C8 46°; C6-C7-C8-O9 168°, 17.94

## C=CCN(C)[C@]1(CCO)CNC[C@@H]1C(=O)O

1: C1-C2-C3-N4 127°; C2-C3-N4-C5 -67°; C3-N4-C6-C7 76°; N4-C6-C7-C8 177°; C6-C7-C8-O9 69°; hydrogen bond O9-H···N11 1.85 Å, 0.00
2: C1-C2-C3-N4 -11°; C2-C3-N4-C5 -80°; C3-N4-C6-C7 74°; N4-C6-C7-C8 176°; C6-C7-C8-O9 69°; hydrogen bond O9-H···N11 1.86 Å, 3.58
3: C1-C2-C3-N4 128°; C2-C3-N4-C5 173°; C3-N4-C6-C7 -47°; N4-C6-C7-C8 -178°; C6-C7-C8-O9 71°; hydrogen bond O9-H···N11 1.87 Å; hydrogen bond O16-H···N4 1.65 Å, 6.28
4: C1-C2-C3-N4 -5°; C2-C3-N4-C5 -76°; C3-N4-C6-C7 177°; N4-C6-C7-C8 172°; C6-C7-C8-O9 63°; hydrogen bond O9-H···N11 1.93 Å; hydrogen bond O16-H···N4 1.83 Å, 11.58
5: C1-C2-C3-N4 -128°; C2-C3-N4-C5 -86°; C3-N4-C6-C7 180°; N4-C6-C7-C8 62°; C6-C7-C8-O9 -64°; hydrogen bond O9-H···N4 2.13 Å, 12.37

## C=CCN(C)[C@]1(S(C)(=O)=O)CS[C@H](CNc2nnsn2)C1

1: C1-C2-C3-N4 -8°; C2-C3-N4-C5 -88°; C3-N4-C6-S7 76°; N4-C6-S7-C8 -154°; S12-C13-C14-N15 -61°, 0.00
2: C1-C2-C3-N4 -8°; C2-C3-N4-C5 -88°; C3-N4-C6-S7 75°; N4-C6-S7-C8 -154°; S12-C13-C14-N15 -59°, 2.42
3: C1-C2-C3-N4 127°; C2-C3-N4-C5 114°; C3-N4-C6-S7 -73°; N4-C6-S7-C8 -101°; S12-C13-C14-N15 -57°, 4.98
4: C1-C2-C3-N4 -128°; C2-C3-N4-C5 65°; C3-N4-C6-S7 -52°; N4-C6-S7-C8 -55°; S12-C13-C14-N15 -178°, 8.84
5: C1-C2-C3-N4 -124°; C2-C3-N4-C5 73°; C3-N4-C6-S7 -57°; N4-C6-S7-C8 -149°; S12-C13-C14-N15 60°, 12.54

## C=CCN(C)[C@]12N[C@H](NP(C)C)[C@@H](C)[C@@]1(Sc1nnsn1)[C@@H]2S

1: C1-C2-C3-N4 14°; C2-C3-N4-C5 79°; C3-N4-C6-N7 -71°; N7-C8-N9-P10 -50°; C8-N9-P10-C11 94°, 0.00
2: C1-C2-C3-N4 123°; C2-C3-N4-C5 -75°; C3-N4-C6-N7 65°; N7-C8-N9-P10 -56°; C8-N9-P10-C11 -149°, 3.90
3: C1-C2-C3-N4 115°; C2-C3-N4-C5 73°; C3-N4-C6-N7 -69°; N7-C8-N9-P10 70°; C8-N9-P10-C11 100°, 15.02
4: C1-C2-C3-N4 -12°; C2-C3-N4-C5 -89°; C3-N4-C6-N7 59°; N7-C8-N9-P10 -155°; C8-N9-P10-C11 -94°, 15.59
5: C1-C2-C3-N4 118°; C2-C3-N4-C5 -51°; C3-N4-C6-N7 -74°; N7-C8-N9-P10 68°; C8-N9-P10-C11 104°, 17.17

## C=CCN(C)c1ccnc(C=O)n1

1: C1-C2-C3-N4 115°; C2-C3-N4-C5 -75°; C3-N4-C6-C7 -173°; N9-C10-C11-O12 180°, 0.00
2: C1-C2-C3-N4 -117°; C2-C3-N4-C5 75°; C3-N4-C6-C7 178°; N9-C10-C11-O12 -180°, 0.05
3: C1-C2-C3-N4 -110°; C2-C3-N4-C5 -81°; C3-N4-C6-C7 -169°; N9-C10-C11-O12 176°, 2.24
4: C1-C2-C3-N4 8°; C2-C3-N4-C5 78°; C3-N4-C6-C7 176°; N9-C10-C11-O12 0°, 4.78
5: C1-C2-C3-N4 117°; C2-C3-N4-C5 -76°; C3-N4-C6-C7 -171°; N9-C10-C11-O12 1°, 5.04

## C=CCN(C)c1cnccn1

1: C1-C2-C3-N4 116°; C2-C3-N4-C5 -74°; C3-N4-C6-C7 -167°, 0.00
2: C1-C2-C3-N4 -7°; C2-C3-N4-C5 -77°; C3-N4-C6-C7 -175°, 0.64
3: C1-C2-C3-N4 -3°; C2-C3-N4-C5 -97°; C3-N4-C6-C7 -14°, 0.93
4: C1-C2-C3-N4 -115°; C2-C3-N4-C5 -74°; C3-N4-C6-C7 -163°, 4.05